Isomers, computed (gas phase, 298.15 K):

**C14H15N3 (±0.03 eV)**

isomer: enthalpy above the lowest of these (eV)
CC(C)c1ccc(/N=N/c2cccnc2)cc1: 0.257
c1ccc(NCc2nncc3c2CCC3)cc1: 0.000

**C12H16ClN (±0.01 eV)**

CN(C)[C@@H]1CC[C@@H]1c1ccc(Cl)cc1: 0.118
CN(C)[C@@H]1CC[C@H]1c1ccc(Cl)cc1: 0.000

**C5H7BrO2 (±0.008 eV)**

CC(=O)/C=C/[C@@H](O)Br: 0.059
CC(=O)/C=C\[C@@H](O)Br: 0.000

**C6H7BrN2 (±0.018 eV)**

Brc1cc(C2CC2)n[nH]1: 1.276
CCc1cnc(Br)nc1: 0.000

**C7H13Br (±0.008 eV)**

C[C@@H]1CCCC[C@@H]1Br: 0.013
C[C@@H]1CCCC[C@H]1Br: 0.000

**C16H18ClF3N2O2 (±0.04 eV)**

Nc1ccnc(C(=O)[C@@]23CCC[C@@H]2[C@@](Cl)(OC(F)(F)F)CCC3)c1: 0.181
C[C@@H]1N[C@@]2(C(=O)Nc3ccccc3Cl)OCC[C@H]2C[C@H]1C(F)(F)F: 0.000

**C9H9NO5S (±0.011 eV)**

CS(=O)(=O)[C@@H]1O[C@@H]1c1ccc([N+](=O)[O-])cc1: 0.154
CS(=O)(=O)[C@@H]1O[C@H]1c1ccc([N+](=O)[O-])cc1: 0.000

**C13H16N2O2S (±0.03 eV)**

C=C[C@@H](S/C=C/N(C)C)c1ccc([N+](=O)[O-])cc1: 4.580
COc1oncc1SC[C@@]12CC[C@@H](C#N)C[C@@H]1C2: 3.228
C=Cc1c(CCC#N)ccc(NC)c1S(C)(=O)=O: 1.655
O=C(N[C@@H]1C[C@@H]2CCCS[C@@H]2O1)c1ccccn1: 0.000